Calculated electron affinities of radicals (gas phase, 298.15 K, machine-learned potential, ±0.5 kcal/mol):

radical: anion; electron affinity (kcal/mol)
N[C](Cl)C(=O)NCC1CC1: N[C-](Cl)C(=O)NCC1CC1; 28.6
NC(Cl)C(=O)[N]CC1CC1: NC(Cl)C(=O)[N-]CC1CC1; 73.1